Computed vibrations (isolated molecules, harmonic)

CC/C=C/OCc1ccc(C)cc1, C12H16O:

Frequencies (harmonic, cm-1): 23, 33, 34, 62, 100, 142, 168, 190, 251, 284, 309, 346, 371, 404, 412, 438, 480, 548, 635, 650, 714, 756, 783, 817, 821, 846, 856, 930, 957, 961, 977, 988, 1008, 1038, 1045, 1052, 1065, 1096, 1130, 1158, 1199, 1208, 1234, 1245, 1289, 1294, 1313, 1326, 1342, 1358, 1382, 1402, 1413, 1417, 1445, 1491, 1497, 1502, 1503, 1504, 1513, 1556, 1626, 1667, 1711, 3025, 3026, 3035, 3038, 3068, 3095, 3105, 3111, 3117, 3128, 3160, 3171, 3178, 3180, 3189, 3195
Zero-point energy: 157.4 kcal/mol
Entropy at 298.15 K (vibrations below 60 cm^-1 counted as 60): 487.3 J/(mol K)
Rotational constants (GHz): 1.110, 0.479, 0.392

COc1ccon1, C4H5NO2:

Frequencies (harmonic, cm-1): 121, 189, 250, 346, 488, 588, 693, 711, 777, 887, 908, 943, 1009, 1046, 1094, 1165, 1187, 1229, 1328, 1460, 1475, 1496, 1511, 1545, 1634, 3055, 3133, 3178, 3272, 3300
Zero-point energy: 57.2 kcal/mol
Entropy at 298.15 K (vibrations below 60 cm^-1 counted as 60): 324.7 J/(mol K)
Rotational constants (GHz): 7.821, 2.151, 1.705

C#C[C@H](OC)c1ccccc1, C10H10O:

Frequencies (harmonic, cm-1): 26, 91, 118, 135, 166, 236, 270, 329, 389, 410, 434, 504, 593, 626, 647, 673, 675, 711, 754, 859, 864, 930, 947, 992, 994, 1009, 1020, 1051, 1102, 1133, 1173, 1187, 1199, 1215, 1225, 1300, 1340, 1359, 1373, 1474, 1486, 1500, 1519, 1531, 1635, 1653, 2170, 3020, 3067, 3085, 3149, 3180, 3186, 3195, 3202, 3210, 3460
Zero-point energy: 106.9 kcal/mol
Entropy at 298.15 K (vibrations below 60 cm^-1 counted as 60): 416.7 J/(mol K)
Rotational constants (GHz): 1.989, 0.824, 0.670

C#C/C=N/C(=O)C[N+](=O)[O-], C5H4N2O3:

Frequencies (harmonic, cm-1): 32, 42, 63, 112, 131, 187, 264, 339, 388, 428, 538, 581, 621, 665, 685, 692, 786, 901, 951, 980, 996, 1052, 1207, 1266, 1336, 1392, 1408, 1459, 1618, 1664, 1773, 2171, 3100, 3113, 3186, 3458
Zero-point energy: 56.6 kcal/mol
Entropy at 298.15 K (vibrations below 60 cm^-1 counted as 60): 420.6 J/(mol K)
Rotational constants (GHz): 2.065, 0.865, 0.677

OC#CCOC(F)(F)F, C4H3F3O2:

Frequencies (harmonic, cm-1): 31, 54, 130, 171, 201, 263, 343, 366, 434, 442, 521, 608, 642, 674, 795, 854, 1031, 1064, 1189, 1239, 1250, 1311, 1318, 1338, 1426, 1504, 2372, 3086, 3144, 3811
Zero-point energy: 45.2 kcal/mol
Entropy at 298.15 K (vibrations below 60 cm^-1 counted as 60): 396.0 J/(mol K)
Rotational constants (GHz): 3.741, 0.793, 0.745

CSc1cc2ccc(Br)cc2o1, C9H7BrOS:

Frequencies (harmonic, cm-1): 43, 64, 112, 142, 166, 209, 253, 273, 297, 356, 428, 443, 484, 602, 620, 645, 683, 724, 753, 806, 828, 837, 872, 913, 944, 962, 980, 998, 1069, 1095, 1144, 1190, 1250, 1261, 1312, 1356, 1366, 1446, 1475, 1493, 1498, 1573, 1627, 1652, 3058, 3155, 3163, 3198, 3217, 3226, 3267
Zero-point energy: 85.1 kcal/mol
Entropy at 298.15 K (vibrations below 60 cm^-1 counted as 60): 444.5 J/(mol K)
Rotational constants (GHz): 1.989, 0.229, 0.209